# Conformers (computed, isolated molecules, atoms numbered as in the SMILES, hydrogens last, machine-learned potential, ±0.4 kJ/mol)

## O=C(O)CC1=CCC[C@H]1Cl

conformer: shape | ΔE (kJ/mol)
1: O1-C2-O3-H11 0°; O1-C2-C4-C5 5°; C2-C4-C5-C6 120° | 0.0
2: O1-C2-O3-H11 -1°; O1-C2-C4-C5 -9°; C2-C4-C5-C6 5° | 6.8
3: O1-C2-O3-H11 0°; O1-C2-C4-C5 157°; C2-C4-C5-C6 120° | 9.7
4: O1-C2-O3-H11 0°; O1-C2-C4-C5 7°; C2-C4-C5-C6 2° | 9.9
5: O1-C2-O3-H11 -3°; O1-C2-C4-C5 62°; C2-C4-C5-C6 -99° | 11.1

## O=C(O)C[C@H]1CCC=C1Br

1: O1-C2-O3-H11 1°; O1-C2-C4-C5 13°; C2-C4-C5-C6 66° | 0.0
2: O1-C2-O3-H11 1°; O1-C2-C4-C5 5°; C2-C4-C5-C6 73° | 0.9
3: O1-C2-O3-H11 1°; O1-C2-C4-C5 18°; C2-C4-C5-C6 -58° | 4.0
4: O1-C2-O3-H11 -1°; O1-C2-C4-C5 68°; C2-C4-C5-C6 -59° | 4.6
5: O1-C2-O3-H11 0°; O1-C2-C4-C5 -31°; C2-C4-C5-C6 162° | 5.4

## O=C(O)C[C@H]1CCC=C1CCO

1: O1-C2-O3-H13 0°; O1-C2-C4-C5 -81°; C2-C4-C5-C6 -51°; C8-C9-C10-C11 66°; C9-C10-C11-O12 67°; hydrogen bond O12-H···O1 1.89 Å | 0.0
2: O1-C2-O3-H13 1°; O1-C2-C4-C5 15°; C2-C4-C5-C6 65°; C8-C9-C10-C11 12°; C9-C10-C11-O12 66° | 7.8
3: O1-C2-O3-H13 1°; O1-C2-C4-C5 -104°; C2-C4-C5-C6 -70°; C8-C9-C10-C11 -111°; C9-C10-C11-O12 62° | 8.9
4: O1-C2-O3-H13 0°; O1-C2-C4-C5 -118°; C2-C4-C5-C6 57°; C8-C9-C10-C11 -111°; C9-C10-C11-O12 -69° | 9.9
5: O1-C2-O3-H13 1°; O1-C2-C4-C5 13°; C2-C4-C5-C6 65°; C8-C9-C10-C11 -4°; C9-C10-C11-O12 -180° | 10.6

## O=CC1=CCC[C@H]1c1ccco1

1: O1-C2-C3-C4 178°; C6-C7-C8-C9 -129° | 0.0
2: O1-C2-C3-C4 179°; C6-C7-C8-C9 105° | 1.0
3: O1-C2-C3-C4 167°; C6-C7-C8-C9 104° | 7.3
4: O1-C2-C3-C4 -1°; C6-C7-C8-C9 -118° | 9.9
5: O1-C2-C3-C4 6°; C6-C7-C8-C9 -124° | 10.6

## O=C[C@H]1CCC=C1B(O)O

1: O1-C2-C3-C4 168°; C6-C7-B8-O9 161°; C7-B8-O9-H18 -8°; C7-B8-O10-H19 177°; hydrogen bond O9-H···O1 1.95 Å | 0.0
2: O1-C2-C3-C4 -1°; C6-C7-B8-O9 -7°; C7-B8-O9-H18 0°; C7-B8-O10-H19 179° | 9.6
3: O1-C2-C3-C4 169°; C6-C7-B8-O9 156°; C7-B8-O9-H18 -6°; C7-B8-O10-H19 -4°; hydrogen bond O9-H···O1 1.94 Å | 11.4

## O=C[C@H]1CCC=C1C(F)F

1: O1-C2-C3-C4 -4°; C6-C7-C8-F9 -122° | 0.0
2: O1-C2-C3-C4 -1°; C6-C7-C8-F9 7° | 4.8
3: O1-C2-C3-C4 119°; C6-C7-C8-F9 123° | 5.3